Calculated reaction energies (gas phase, 298.15 K, machine-learned potential, ±3 kJ/mol)

reaction	type	heat of reaction (kJ/mol)	Gibbs energy of reaction (kJ/mol)	log10 K
COP(C)(=O)OCBr + N (ammonia) → COP(C)(=O)OCN + Br (hydrogen bromide)	exchange of bromine for amino	-13	-10	1.7
COP(C)(=O)OCBr + O (water) → COP(C)(=O)O + OCBr	hydrolysis of the phosphate	2	-5	0.8
COP(C)(=O)OCBr + ClCl (chlorine) → COP(C)(=O)OC(Cl)Br + Cl (hydrogen chloride)	chlorination of a saturated carbon	-109	-105	18.4
COP(C)(=O)OCBr + ClCl (chlorine) → COP(=O)(CCl)OCBr + Cl (hydrogen chloride)	chlorination of a saturated carbon	-85	-83	14.6
COP(C)(=O)OCBr + Cl (hydrogen chloride) → COP(C)(=O)OCCl + Br (hydrogen bromide)	exchange of bromine for chlorine	6	5	-0.9
COP(C)(=O)OCBr + O (water) → CO (methanol) + CP(=O)(O)OCBr	hydrolysis of the phosphate	13	8	-1.5
CCc1cncc(S(C)(=O)=O)c1 + O[N+](=O)[O-] (nitric acid) → CCc1cc(S(C)(=O)=O)cnc1[N+](=O)[O-] + O (water)	nitration of the aromatic ring with nitric acid	-108	-102	17.8
CCc1cncc(S(C)(=O)=O)c1 + ClCl (chlorine) → CCc1cc(S(C)(=O)=O)cnc1Cl + Cl (hydrogen chloride)	chlorination of the aromatic ring	-128	-125	21.9
CCc1cncc(S(C)(=O)=O)c1 + C (methane) → CC (ethane) + Cc1cncc(S(C)(=O)=O)c1	exchange of groups with methane	12	6	-1.0
CCc1cncc(S(C)(=O)=O)c1 + ClCl (chlorine) → CCc1cncc(S(C)(=O)=O)c1Cl + Cl (hydrogen chloride)	chlorination of the aromatic ring	-109	-105	18.3
CCc1cncc(S(C)(=O)=O)c1 + ClCl (chlorine) → CCc1cncc(S(=O)(=O)CCl)c1 + Cl (hydrogen chloride)	chlorination of a saturated carbon	-97	-94	16.5
CCc1cncc(S(C)(=O)=O)c1 + ClCl (chlorine) → CC(Cl)c1cncc(S(C)(=O)=O)c1 + Cl (hydrogen chloride)	chlorination of a saturated carbon	-122	-118	20.8
CCc1cncc(S(C)(=O)=O)c1 + O[N+](=O)[O-] (nitric acid) → CCc1cncc(S(C)(=O)=O)c1[N+](=O)[O-] + O (water)	nitration of the aromatic ring with nitric acid	-93	-84	14.7